## Calculated conformers of CO[C@@]12CCC[C@@H]1[C@H](Oc1nncs1)CC2 (gas phase, atoms numbered as in the SMILES, hydrogens last, ±0.004 eV)

{"conformer": "1", "shape": "C1-O2-C3-C4 73°; C7-C8-O9-C10 71°; C8-O9-C10-N11 1°", "energy_above_the_lowest_ev": 0.000}
{"conformer": "2", "shape": "C1-O2-C3-C4 -177°; C7-C8-O9-C10 72°; C8-O9-C10-N11 2°", "energy_above_the_lowest_ev": 0.002}
{"conformer": "3", "shape": "C1-O2-C3-C4 58°; C7-C8-O9-C10 97°; C8-O9-C10-N11 -1°", "energy_above_the_lowest_ev": 0.006}
{"conformer": "4", "shape": "C1-O2-C3-C4 72°; C7-C8-O9-C10 165°; C8-O9-C10-N11 1°", "energy_above_the_lowest_ev": 0.021}
{"conformer": "5", "shape": "C1-O2-C3-C4 -176°; C7-C8-O9-C10 165°; C8-O9-C10-N11 1°", "energy_above_the_lowest_ev": 0.047}